Conformers (computed, isolated molecules, atoms numbered as in the SMILES, hydrogens last, ±0.4 kJ/mol)

O=C[C@]1(C(F)F)C[C@](O[C@H]2CCS[C@@H]2F)(B(O)O)[C@@H]1Cl:

conformer: shape | relative energy (kJ/mol)
1: O1-C2-C3-C4 145°; C2-C3-C4-F5 -61°; C7-C8-O9-C10 -76°; C8-O9-C10-C11 116°; C7-C8-B16-O17 -26°; hydrogen bond O17-H···O1 1.85 Å | 0.00
2: O1-C2-C3-C4 152°; C2-C3-C4-F5 180°; C7-C8-O9-C10 171°; C8-O9-C10-C11 108°; C7-C8-B16-O17 -133° | 15.88
3: O1-C2-C3-C4 -15°; C2-C3-C4-F5 -72°; C7-C8-O9-C10 155°; C8-O9-C10-C11 130°; C7-C8-B16-O17 158° | 23.99
4: O1-C2-C3-C4 107°; C2-C3-C4-F5 60°; C7-C8-O9-C10 -85°; C8-O9-C10-C11 66°; C7-C8-B16-O17 -16° | 40.58
5: O1-C2-C3-C4 -3°; C2-C3-C4-F5 -60°; C7-C8-O9-C10 -76°; C8-O9-C10-C11 123°; C7-C8-B16-O17 -13° | 43.45

O=C[C@]1(C(F)F)C[C@](O[C@@H]2CCS[C@H]2F)(B(O)O)[C@H]1Cl:

1: O1-C2-C3-C4 -179°; C2-C3-C4-F5 -65°; C7-C8-O9-C10 -157°; C8-O9-C10-C11 -88°; C7-C8-B16-O17 -112° | 0.00
2: O1-C2-C3-C4 164°; C2-C3-C4-F5 57°; C7-C8-O9-C10 -177°; C8-O9-C10-C11 -144°; C7-C8-B16-O17 -132° | 1.20
3: O1-C2-C3-C4 -148°; C2-C3-C4-F5 -165°; C7-C8-O9-C10 173°; C8-O9-C10-C11 -143°; C7-C8-B16-O17 97°; hydrogen bond O18-H···O1 1.94 Å | 6.74
4: O1-C2-C3-C4 172°; C2-C3-C4-F5 -59°; C7-C8-O9-C10 -56°; C8-O9-C10-C11 -118°; C7-C8-B16-O17 -140° | 10.10
5: O1-C2-C3-C4 -125°; C2-C3-C4-F5 -53°; C7-C8-O9-C10 180°; C8-O9-C10-C11 -132°; C7-C8-B16-O17 -78° | 12.39

OC[C@]12CSCC[C@@H]1CO2:

1: H11-O1-C2-C3 -49°; O1-C2-C3-C4 -76°; C2 on C3 axial; O10 on C3 equatorial; C9 on C8 equatorial; hydrogen bond O1-H···O10 2.18 Å | 0.00
2: H11-O1-C2-C3 59°; O1-C2-C3-C4 -176°; C2 on C3 axial; O10 on C3 equatorial; C9 on C8 equatorial | 6.81
3: H11-O1-C2-C3 -42°; O1-C2-C3-C4 66°; C2 on C3 axial; O10 on C3 equatorial; C9 on C8 equatorial | 11.55
4: H11-O1-C2-C3 170°; O1-C2-C3-C4 164°; C2 on C3 axial; O10 on C3 equatorial; C9 on C8 equatorial | 13.92
5: H11-O1-C2-C3 -176°; O1-C2-C3-C4 -60°; C2 on C3 axial; O10 on C3 equatorial; C9 on C8 equatorial | 16.86

C=C[C@H](C)N/C=C/C(=O)O:

1: C1-C2-C3-C4 -115°; C2-C3-N5-C6 -74°; C3-N5-C6-C7 0°; C6-C7-C8-O9 0°; C7-C8-O10-H21 -180° | 0.00
2: C1-C2-C3-C4 0°; C2-C3-N5-C6 -157°; C3-N5-C6-C7 6°; C6-C7-C8-O9 0°; C7-C8-O10-H21 -180° | 0.77
3: C1-C2-C3-C4 118°; C2-C3-N5-C6 -78°; C3-N5-C6-C7 5°; C6-C7-C8-O9 -180°; C7-C8-O10-H21 -180° | 1.60
4: C1-C2-C3-C4 -121°; C2-C3-N5-C6 -159°; C3-N5-C6-C7 -7°; C6-C7-C8-O9 1°; C7-C8-O10-H21 -180° | 2.65
5: C1-C2-C3-C4 -116°; C2-C3-N5-C6 -74°; C3-N5-C6-C7 -1°; C6-C7-C8-O9 -179°; C7-C8-O10-H21 -179° | 2.82

C=C[C@H](C)N/C=C\C(=O)O:

1: C1-C2-C3-C4 -118°; C2-C3-N5-C6 -54°; C3-N5-C6-C7 -173°; C6-C7-C8-O9 0°; C7-C8-O10-H21 180°; hydrogen bond N5-H···O9 1.96 Å | 0.00
2: C1-C2-C3-C4 -1°; C2-C3-N5-C6 -145°; C3-N5-C6-C7 -169°; C6-C7-C8-O9 -1°; C7-C8-O10-H21 180°; hydrogen bond N5-H···O9 1.97 Å | 3.03
3: C1-C2-C3-C4 -2°; C2-C3-N5-C6 53°; C3-N5-C6-C7 169°; C6-C7-C8-O9 0°; C7-C8-O10-H21 180°; hydrogen bond N5-H···O9 1.95 Å | 3.74
4: C1-C2-C3-C4 125°; C2-C3-N5-C6 79°; C3-N5-C6-C7 -168°; C6-C7-C8-O9 0°; C7-C8-O10-H21 -180°; hydrogen bond N5-H···O9 1.95 Å | 4.20

C=CC=C=CN(C)C:

1: C1-C2-C3-C4 179°; C4-C5-N6-C7 9° | 0.00
2: C1-C2-C3-C4 6°; C4-C5-N6-C7 -6° | 8.89
3: C1-C2-C3-C4 7°; C4-C5-N6-C7 141° | 9.81